Calculated isomers (gas phase, 298.15 K)

**C7H6N2O2 (±0.9 kJ/mol)**

isomer: ΔH relative to the lowest isomer listed (kJ/mol)
- N#CC/C=C\C(=O)OCC#N: 7.5
- N#CC/C=C/C(=O)OCC#N: 0.0

**C6H13NO (±0.8 kJ/mol)**

- CC(C)[N@@]1C[C@H]1CO: 24.4
- CC(C)[N@@]1C[C@@H]1CO: 0.0

**C14H20N4O4S (±1.4 kJ/mol)**

- CC(=O)N[C@@]1(/N=C\COc2ccccc2N)CC[C@@H]1S(N)(=O)=O: 40.3
- CC(=O)N[C@@]1(/N=C\COc2ccccc2N)CC[C@H]1S(N)(=O)=O: 35.8
- CC(=O)N[C@@]1(/N=C/COc2ccccc2N)CC[C@H]1S(N)(=O)=O: 0.0

**C12H15NO3 (±3 kJ/mol)**

- CC(C)CC(=O)Cc1ccc([N+](=O)[O-])cc1: 218.8
- CN(C)CC(=O)/C=C(\O)Oc1ccccc1: 53.7
- COc1ccc(CC(=O)/C=C(\O)CN)cc1: 36.2
- COC/C(O)=C/C(=O)Cc1ccc(N)cc1: 31.5
- COCCC(=O)/C=C(\O)c1ccc(N)cc1: 15.8
- CC(=O)CC(=O)N(C)COc1ccccc1: 0.0

**C8H7ClOS (±0.9 kJ/mol)**

- O=C(/C=C\Cl)Cc1cccs1: 13.2
- O=C(/C=C/Cl)Cc1cccs1: 0.0

**C15H24N4O3S (±1.4 kJ/mol)**

- NS(=O)(=O)c1n[nH]cc1/C=C/[C@@]12CCCC[C@@H]1OCNCCC2: 21.0
- NS(=O)(=O)c1n[nH]cc1/C=C\[C@@]12CCCC[C@@H]1OCNCCC2: 13.6
- NS(=O)(=O)c1n[nH]cc1/C=C\[C@@]12CCCC[C@H]1OCNCCC2: 13.0
- NS(=O)(=O)c1n[nH]cc1/C=C/[C@@]12CCCC[C@H]1OCNCCC2: 0.0